Geometry, calculated (isolated molecules, Å, at the energy minimum)

**FC/C=C/C=C/C(F)(F)F, C6H6F4**

16
C6H6F4
C -0.13 -0.48 0.50
C 0.13 0.51 -0.53
C 0.04 -1.79 0.32
F 0.88 -3.50 1.67
F 0.65 2.29 -2.55
F -0.64 -2.25 2.53
H 0.98 3.56 -1.03
C -0.22 -2.80 1.38
C -0.05 1.82 -0.33
H -0.49 -0.12 1.46
H 0.39 -2.20 -0.62
H -0.40 2.19 0.63
C 0.21 2.86 -1.36
F -1.15 -3.68 1.00
H -0.70 3.42 -1.58
H 0.49 0.16 -1.49

Rotational constants (GHz): 3.916, 0.410, 0.398

**FC/C=C\C=C\C(F)(F)F, C6H6F4**

16
C6H6F4
C -0.99 0.29 -0.70
H 0.51 -0.34 0.78
H 1.37 0.99 -1.84
F 3.57 -0.37 -1.21
H -3.06 0.08 -0.57
C 2.83 0.35 -0.36
F 2.87 -0.26 0.83
F 3.44 1.54 -0.22
F -3.17 -0.17 2.01
C 0.36 0.12 -0.19
H -2.53 -1.84 1.09
H -1.27 -0.79 1.78
H -1.07 0.78 -1.66
C 1.44 0.52 -0.87
C -2.20 -0.80 1.23
C -2.11 -0.10 -0.08

Rotational constants (GHz): 3.255, 0.449, 0.430

**FC/C=C\C=C/C(F)F, C6H7F3**

16
C6H7F3
F -3.55 0.27 -0.66
C -0.40 -0.01 0.60
C 0.45 0.10 -0.58
F 3.72 -0.63 0.46
C 2.44 -1.16 0.34
C 1.69 -0.39 -0.69
H 2.23 -0.24 -1.62
F -2.95 2.24 0.07
H 2.55 -2.20 0.04
H 1.98 -1.12 1.32
H 0.04 -0.47 1.48
H -2.20 0.28 1.64
C -1.67 0.41 0.71
H -1.93 1.22 -1.30
C -2.46 1.04 -0.37
H 0.05 0.62 -1.44

Rotational constants (GHz): 5.225, 0.495, 0.489

**FC/C=C\C=C\C(F)F, C6H7F3**

16
C6H7F3
H 2.71 0.85 -2.07
C -2.29 0.58 1.65
F -3.49 1.01 1.14
H 3.44 -0.06 -0.74
C 2.50 0.36 -1.12
C 1.50 -0.72 -1.30
H -0.27 -1.76 -1.05
H -2.15 -1.19 0.37
H 1.83 -1.48 -2.00
H 0.11 0.88 0.53
C -0.39 -0.01 0.20
C 0.29 -0.88 -0.75
F 2.10 1.35 -0.24
H -1.71 1.46 1.92
C -1.61 -0.30 0.67
F -2.59 -0.10 2.79

Rotational constants (GHz): 3.661, 0.584, 0.555

**FC/C=C\C=C\CCl, C6H8ClF**

16
C6H8ClF
C -1.63 -1.30 -0.38
C 1.24 1.02 -0.73
C 2.29 1.74 0.03
H 3.28 1.50 -0.32
H -0.69 -0.32 -1.96
C 0.31 0.24 -0.14
C -1.79 -1.67 1.05
H -1.51 -2.71 1.22
H -2.33 -1.78 -1.06
C -0.70 -0.47 -0.89
Cl 2.11 3.51 -0.17
H 1.24 1.14 -1.80
F -3.13 -1.55 1.40
H -1.22 -1.03 1.72
H 0.33 0.15 0.94
H 2.22 1.54 1.10

Rotational constants (GHz): 4.775, 0.467, 0.449